# Bond strengths of O=CCn1cnnn1 (calculated, gas phase, 298.15 K, machine-learned potential, ±0.5 kcal/mol)

| bond | radicals formed | bond dissociation enthalpy (kcal/mol) |
| --- | --- | --- |
| C-C | [CH]=O (formyl radical) + [CH2]n1cnnn1 | 75.9 |
| C-H | O=C[CH]n1cnnn1 + [H] (hydrogen atom) | 85.0 |
| C-N | [CH2]C=O + C1=NN=N[N]1 | 88.5 |
| C-H | O=[C]Cn1cnnn1 + [H] (hydrogen atom) | 90.6 |
| C-H | O=CCn1[c]nnn1 + [H] (hydrogen atom) | 121.5 |